# Electron affinities of radicals (computed, gas phase, 298.15 K, from a machine-learned potential, ±0.5 kcal/mol)

{"radical": "CNS(=O)(=O)[CH]C(C)C", "anion": "CNS(=O)(=O)[CH-]C(C)C", "electron_affinity_kcal_per_mol": 45.9}
{"radical": "C[N]S(=O)(=O)CC(C)C", "anion": "C[N-]S(=O)(=O)CC(C)C", "electron_affinity_kcal_per_mol": 66.0}
{"radical": "CNS(=O)(=O)[CH]C(N)=O", "anion": "CNS(=O)(=O)[CH-]C(N)=O", "electron_affinity_kcal_per_mol": 66.7}
{"radical": "CNS(=O)(=O)[CH]C(F)(F)F", "anion": "CNS(=O)(=O)[CH-]C(F)(F)F", "electron_affinity_kcal_per_mol": 70.1}
{"radical": "C[N]S(=O)(=O)CC(F)(F)F", "anion": "C[N-]S(=O)(=O)CC(F)(F)F", "electron_affinity_kcal_per_mol": 76.4}
{"radical": "C[N]S(=O)(=O)CC(N)=O", "anion": "C[N-]S(=O)(=O)CC(N)=O", "electron_affinity_kcal_per_mol": 79.7}
{"radical": "CNS(=O)(=O)CC([NH])=O", "anion": "CNS(=O)(=O)CC([NH-])=O", "electron_affinity_kcal_per_mol": 87.2}